**Bond dissociation enthalpies (computed, gas phase, 298.15 K, ±0.6 kcal/mol)**

COc1ccc(COC(=O)CCC#N)cc1

bond	radicals formed	bond dissociation enthalpy (kcal/mol)
C-C	[CH2]CC(=O)OCc1ccc(OC)cc1 + [C]#N	120.6
C-H	COc1c[c]c(COC(=O)CCC#N)cc1 + hydrogen atom, [H]	112.7
C-H	COc1[c]cc(COC(=O)CCC#N)cc1 + hydrogen atom, [H]	112.6
C-C	COc1cc[c]cc1 + [CH2]OC(=O)CCC#N	103.8
C-O	methoxy radical, C[O] + N#CCCC(=O)OCc1cc[c]cc1	102.3
C-O	COc1ccc(C[O])cc1 + N#CCC[C]=O	101.7
C-H	[CH2]Oc1ccc(COC(=O)CCC#N)cc1 + hydrogen atom, [H]	97.8
C-H	COc1ccc(COC(=O)[CH]CC#N)cc1 + hydrogen atom, [H]	96.2
C-C	COc1ccc(CO[C]=O)cc1 + [CH2]CC#N	94.0
C-H	COc1ccc(COC(=O)C[CH]C#N)cc1 + hydrogen atom, [H]	93.4
C-H	COc1ccc([CH]OC(=O)CCC#N)cc1 + hydrogen atom, [H]	87.9
C-C	[CH2]C(=O)OCc1ccc(OC)cc1 + [CH2]C#N	79.6
C-O	[CH2]c1ccc(OC)cc1 + N#CCCC([O])=O	79.1
C-O	methyl radical, [CH3] + N#CCCC(=O)OCc1ccc([O])cc1	65.9

CP(C)(=O)CC(=O)OCC(N)=O

bond	radicals formed	bond dissociation enthalpy (kcal/mol)
N-H	CP(C)(=O)CC(=O)OCC([NH])=O + hydrogen atom, [H]	116.1
C-N	CP(C)(=O)CC(=O)OC[C]=O + amino radical, [NH2]	104.4
C-O	CP(C)(=O)C[C]=O + NC(=O)C[O]	104.2
C-H	[CH2]P(C)(=O)CC(=O)OCC(N)=O + hydrogen atom, [H]	103.3
C-C	[CH2]P(C)(C)=O + NC(=O)CO[C]=O	99.9
C-H	CP(C)(=O)[CH]C(=O)OCC(N)=O + hydrogen atom, [H]	99.4
C-H	CP(C)(=O)CC(=O)O[CH]C(N)=O + hydrogen atom, [H]	96.8
C-C	[CH2]OC(=O)CP(C)(C)=O + N[C]=O	91.3
C-O	CP(C)(=O)CC([O])=O + [CH2]C(N)=O	90.7
C-P	methyl radical, [CH3] + C[P](=O)CC(=O)OCC(N)=O	88.3
C-P	C[P](C)=O + [CH2]C(=O)OCC(N)=O	87.2